Computed bonds broken and formed (gas phase, 298.15 K, bond dissociation enthalpies in kcal/mol, ±0.5 kcal/mol):

NC(=O)c1ccsn1 + chloromethane, CCl -> acetamide, CC(N)=O + Clc1ccsn1
Broken: C-C in NC(=O)c1ccsn1 102.1, C-Cl in chloromethane, CCl 83.6
Formed: C-C in acetamide, CC(N)=O 87.7, C-Cl in Clc1ccsn1 94.4
ΔH = 185.7 - 182.1 = 3.6 kcal/mol